Relaxed molecules, calculated positions (Å). Atoms in the order of the SMILES, hydrogens last

25
C9H12BNO2
C 3.542 0.798 -1.530
C 2.192 1.415 -1.299
O 2.029 2.603 -1.143
N 1.090 0.551 -1.263
B 1.036 -0.839 -1.430
C -0.364 -1.560 -1.393
O -1.461 -0.713 -1.045
C -1.620 -0.400 0.272
C -0.790 -0.846 1.296
C -1.050 -0.450 2.609
C -2.120 0.379 2.904
C -2.944 0.821 1.870
C -2.700 0.437 0.563
H 3.560 0.249 -2.469
H 4.277 1.595 -1.551
H 3.781 0.094 -0.735
H 0.233 1.061 -1.088
H 2.026 -1.461 -1.643
H -0.589 -1.906 -2.406
H -0.360 -2.459 -0.770
H 0.054 -1.488 1.095
H -0.400 -0.799 3.399
H -2.311 0.681 3.924
H -3.781 1.470 2.084
H -3.330 0.768 -0.250

Bonds of each atom but hydrogen, with their lengths:
C1: C2 1.502, H14 1.088, H15 1.084, H16 1.088
C2: C1 1.502, O3 1.209, N4 1.401
O3: C2 1.209
N4: C2 1.401, B5 1.401, H17 1.013
B5: N4 1.401, C6 1.575, H18 1.188
C6: B5 1.575, O7 1.429, H19 1.094, H20 1.094
O7: C6 1.429, C8 1.363
C8: O7 1.363, C9 1.392, C13 1.397
C9: C8 1.392, C10 1.396, H21 1.079
C10: C9 1.396, C11 1.385, H22 1.081
C11: C10 1.385, C12 1.394, H23 1.081
C12: C11 1.394, C13 1.384, H24 1.081
C13: C8 1.397, C12 1.384, H25 1.080

Double bond: C2=O3
Aromatic bonds: C8:C9, C8:C13, C9:C10, C10:C11, C11:C12, C12:C13

SMILES: CC(=O)NBCOc1ccccc1

---

18
C6H9NOS
C -0.534 -0.641 -2.473
S -0.858 -1.449 -0.904
O -2.071 -2.280 -1.093
C -1.400 0.018 -0.059
C -0.850 0.476 1.067
C 0.357 -0.084 1.754
C 1.590 0.815 1.563
C 1.969 0.893 0.153
N 2.229 0.925 -0.974
H -1.444 -0.141 -2.800
H -0.270 -1.429 -3.173
H 0.293 0.056 -2.353
H -2.288 0.468 -0.489
H -1.295 1.355 1.524
H 0.581 -1.082 1.386
H 0.164 -0.154 2.824
H 2.435 0.425 2.129
H 1.390 1.826 1.920

Bonds of each atom but hydrogen, with their lengths:
C1: S2 1.794, H10 1.089, H11 1.087, H12 1.088
S2: C1 1.794, O3 1.482, C4 1.778
O3: S2 1.482
C4: S2 1.778, C5 1.334, H13 1.084
C5: C4 1.334, C6 1.497, H14 1.086
C6: C5 1.497, C7 1.538, H15 1.087, H16 1.090
C7: C6 1.538, C8 1.462, H17 1.089, H18 1.091
C8: C7 1.462, N9 1.157
N9: C8 1.157

Double bonds: S2=O3, C4=C5
Triple bond: C8#N9

SMILES: C[S@](=O)/C=C\CCC#N

---

21
C8H10OSSi
O 0.268 -2.959 2.436
C -0.184 -2.690 1.349
C 0.168 -1.464 0.555
Si 1.460 -1.997 -0.735
C 0.739 -0.370 1.392
C 0.551 0.951 1.240
C -0.250 1.637 0.234
C -0.632 1.282 -1.040
C -1.423 2.270 -1.681
C -1.632 3.366 -0.894
S -0.867 3.201 0.623
H -0.881 -3.383 0.844
H -0.716 -1.147 -0.003
H 2.702 -2.355 -0.030
H 0.956 -3.161 -1.492
H 1.697 -0.874 -1.658
H 1.353 -0.703 2.219
H 1.013 1.596 1.978
H -0.320 0.371 -1.525
H -1.811 2.173 -2.683
H -2.191 4.255 -1.128

Bonds of each atom but hydrogen, with their lengths:
O1: C2 1.208
C2: O1 1.208, C3 1.502, H12 1.105
C3: C2 1.502, Si4 1.902, C5 1.491, H13 1.092
Si4: C3 1.902, H14 1.472, H15 1.477, H16 1.473
C5: C3 1.491, C6 1.343, H17 1.083
C6: C5 1.343, C7 1.457, H18 1.084
C7: C6 1.457, C8 1.377, S11 1.726
C8: C7 1.377, C9 1.419, H19 1.078
C9: C8 1.419, C10 1.365, H20 1.079
C10: C9 1.365, S11 1.707, H21 1.076
S11: C7 1.726, C10 1.707

Double bonds: O1=C2, C5=C6
Aromatic bonds: C7:C8, C7:S11, C8:C9, C9:C10, C10:S11

SMILES: O=C[C@H]([SiH3])/C=C\c1cccs1

---

23
C10H7BrF3NO
O 1.843 3.301 0.022
C 1.848 2.225 0.559
C 0.793 1.747 1.534
C -0.046 0.687 0.865
C -1.010 1.057 -0.072
C -1.751 0.092 -0.741
C -1.525 -1.254 -0.479
C -2.351 -2.301 -1.163
F -3.424 -2.637 -0.433
F -2.804 -1.884 -2.350
F -1.658 -3.425 -1.372
C -0.565 -1.637 0.452
C 0.172 -0.666 1.118
N 2.881 1.278 0.357
C 2.887 0.611 -0.704
Br 4.227 -0.669 -1.043
H 1.280 1.343 2.419
H 0.190 2.609 1.810
H -1.177 2.105 -0.282
H -2.497 0.383 -1.467
H -0.392 -2.685 0.649
H 0.924 -0.963 1.836
H 2.160 0.680 -1.511

Bonds of each atom but hydrogen, with their lengths:
O1: C2 1.203
C2: O1 1.203, C3 1.514, N14 1.416
C3: C2 1.514, C4 1.508, H17 1.088, H18 1.088
C4: C3 1.508, C5 1.394, C13 1.394
C5: C4 1.394, C6 1.388, H19 1.082
C6: C5 1.388, C7 1.390, H20 1.081
C7: C6 1.390, C8 1.499, C12 1.391
C8: C7 1.499, F9 1.341, F10 1.337, F11 1.337
F9: C8 1.341
F10: C8 1.337
F11: C8 1.337
C12: C7 1.391, C13 1.389, H21 1.080
C13: C4 1.394, C12 1.389, H22 1.081
N14: C2 1.416, C15 1.253
C15: N14 1.253, Br16 1.884, H23 1.088
Br16: C15 1.884

Double bonds: O1=C2, N14=C15
Aromatic bonds: C4:C5, C4:C13, C5:C6, C6:C7, C7:C12, C12:C13

SMILES: O=C(Cc1ccc(C(F)(F)F)cc1)/N=C/Br

---

21
C7H10N2O2
C -4.331 0.070 0.067
C -3.294 0.169 -0.538
C -2.012 0.274 -1.229
C -0.847 -0.142 -0.339
C 0.481 -0.007 -1.087
N 1.624 -0.284 -0.253
C 2.050 0.642 0.653
C 3.159 0.198 1.571
O 1.553 1.752 0.709
N -0.992 -1.588 -0.037
O -0.755 -1.867 1.113
H -5.247 -0.015 0.596
H -1.852 1.302 -1.554
H -2.023 -0.356 -2.121
H -0.814 0.425 0.591
H 0.562 1.016 -1.449
H 0.494 -0.685 -1.940
H 1.975 -1.222 -0.192
H 3.661 -0.701 1.222
H 3.877 1.007 1.664
H 2.735 0.008 2.555

Bonds of each atom but hydrogen, with their lengths:
C1: C2 1.205, H12 1.061
C2: C1 1.205, C3 1.460
C3: C2 1.460, C4 1.524, H13 1.090, H14 1.092
C4: C3 1.524, C5 1.530, N10 1.484, H15 1.090
C5: C4 1.530, N6 1.442, H16 1.088, H17 1.090
N6: C5 1.442, C7 1.364, H18 1.003
C7: N6 1.364, C8 1.507, O9 1.217
C8: C7 1.507, H19 1.087, H20 1.086, H21 1.088
O9: C7 1.217
N10: C4 1.484, O11 1.207
O11: N10 1.207

Double bonds: C7=O9, N10=O11
Triple bond: C1#C2

SMILES: C#CC[C@H](CNC(C)=O)N=O

---

19
C5H11BO2
C 1.299 0.580 -1.655
B 0.651 -0.055 -0.352
C 1.635 -0.407 0.854
C -0.612 -1.054 -0.549
C -1.628 -0.661 0.527
C -1.380 0.791 0.743
O -0.329 1.286 0.346
O -2.291 1.507 1.372
H 0.557 0.989 -2.345
H 2.022 1.368 -1.431
H 1.840 -0.198 -2.202
H 2.260 0.439 1.142
H 2.311 -1.207 0.541
H 1.126 -0.764 1.755
H -0.333 -2.102 -0.446
H -1.069 -0.934 -1.534
H -1.422 -1.149 1.483
H -2.679 -0.836 0.299
H -1.959 2.412 1.449

Bonds of each atom but hydrogen, with their lengths:
C1: B2 1.588, H9 1.093, H10 1.093, H11 1.094
B2: C1 1.588, C3 1.596, C4 1.622
C3: B2 1.596, H12 1.091, H13 1.093, H14 1.095
C4: B2 1.622, C5 1.531, H15 1.089, H16 1.092
C5: C4 1.531, C6 1.489, H17 1.093, H18 1.090
C6: C5 1.489, O7 1.228, O8 1.318
O7: C6 1.228
O8: C6 1.318, H19 0.967

Double bond: C6=O7

SMILES: CB(C)CCC(=O)O